Computed conformers (isolated molecules, atoms numbered as in the SMILES, hydrogens last, machine-learned potential, ±0.1 kcal/mol)

OB(O)C/N=C/OC(F)(F)F:

conformer	shape	energy above the lowest (kcal/mol)
1	H12-O1-B2-O3 -1°; O1-B2-O3-H13 179°; O1-B2-C4-N5 171°; B2-C4-N5-C6 -127°; N5-C6-O7-C8 -1°; hydrogen bond O3-H···N5 2.26 Å	0.00
2	H12-O1-B2-O3 -179°; O1-B2-O3-H13 1°; O1-B2-C4-N5 11°; B2-C4-N5-C6 130°; N5-C6-O7-C8 180°; hydrogen bond O1-H···N5 2.25 Å	0.72

OB(O)C/N=C\OC(F)(F)F:

conformer	shape	energy above the lowest (kcal/mol)
1	H12-O1-B2-O3 -1°; O1-B2-O3-H13 180°; O1-B2-C4-N5 173°; B2-C4-N5-C6 -148°; N5-C6-O7-C8 178°; hydrogen bond O3-H···N5 2.21 Å	0.00
2	H12-O1-B2-O3 180°; O1-B2-O3-H13 179°; O1-B2-C4-N5 -9°; B2-C4-N5-C6 -147°; N5-C6-O7-C8 179°; hydrogen bond O1-H···N5 2.21 Å	2.52

NNc1cccc(C(=O)Cc2n[nH]cc2CCO)c1:

conformer	shape	energy above the lowest (kcal/mol)
1	H20-N1-N2-C3 31°; N1-N2-C3-C4 -159°; C6-C7-C8-O9 -6°; C7-C8-C10-C11 -66°; C8-C10-C11-N12 121°	0.00
2	H20-N1-N2-C3 31°; N1-N2-C3-C4 -158°; C6-C7-C8-O9 -12°; C7-C8-C10-C11 -61°; C8-C10-C11-N12 119°	1.28
3	H20-N1-N2-C3 86°; N1-N2-C3-C4 159°; C6-C7-C8-O9 -2°; C7-C8-C10-C11 77°; C8-C10-C11-N12 -106°	1.35
4	H20-N1-N2-C3 -93°; N1-N2-C3-C4 -26°; C6-C7-C8-O9 176°; C7-C8-C10-C11 -69°; C8-C10-C11-N12 122°	1.43
5	H20-N1-N2-C3 -147°; N1-N2-C3-C4 -161°; C6-C7-C8-O9 -179°; C7-C8-C10-C11 -71°; C8-C10-C11-N12 134°; hydrogen bond O18-H···O9 2.29 Å	2.65

C=CN[C@H](C=C)CCl:

conformer	shape	energy above the lowest (kcal/mol)
1	C1-C2-N3-C4 18°; C2-N3-C4-C5 -82°; N3-C4-C5-C6 -10°; N3-C4-C7-Cl8 -63°	0.00
2	C1-C2-N3-C4 14°; C2-N3-C4-C5 -77°; N3-C4-C5-C6 143°; N3-C4-C7-Cl8 -59°	0.23
3	C1-C2-N3-C4 17°; C2-N3-C4-C5 -165°; N3-C4-C5-C6 13°; N3-C4-C7-Cl8 64°	0.56
4	C1-C2-N3-C4 -14°; C2-N3-C4-C5 -68°; N3-C4-C5-C6 124°; N3-C4-C7-Cl8 61°	0.64
5	C1-C2-N3-C4 -145°; C2-N3-C4-C5 -65°; N3-C4-C5-C6 128°; N3-C4-C7-Cl8 -62°	0.73